**Conformers of C=C[C@H](C=O)O/C=C\c1ccc([N+](=O)[O-])cc1 (calculated, isolated molecules, atoms numbered as in the SMILES, hydrogens last, ±0.4 kJ/mol)**

conformer: shape | relative energy (kJ/mol)
1: C1-C2-C3-C4 120°; C2-C3-C4-O5 85°; C2-C3-O6-C7 -165°; C3-O6-C7-C8 -165°; C7-C8-C9-C10 -179° | 0.00
2: C1-C2-C3-C4 -116°; C2-C3-C4-O5 53°; C2-C3-O6-C7 -68°; C3-O6-C7-C8 -179°; C7-C8-C9-C10 -1° | 3.28
3: C1-C2-C3-C4 -108°; C2-C3-C4-O5 103°; C2-C3-O6-C7 -172°; C3-O6-C7-C8 -173°; C7-C8-C9-C10 175° | 3.81
4: C1-C2-C3-C4 -26°; C2-C3-C4-O5 96°; C2-C3-O6-C7 -166°; C3-O6-C7-C8 -165°; C7-C8-C9-C10 176° | 4.09
5: C1-C2-C3-C4 126°; C2-C3-C4-O5 -127°; C2-C3-O6-C7 -165°; C3-O6-C7-C8 -173°; C7-C8-C9-C10 9° | 4.16